# Heats of reaction, computed (gas phase, 298.15 K, ±3 kJ/mol)

| reaction | ΔH (kJ/mol) | ΔG (kJ/mol) |
| --- | --- | --- |
| Nc1cccc(C(=O)CC=O)c1 + hydrogen cyanide, C#N = N#CC(O)CC(=O)c1cccc(N)c1 | -69 | -20 |
| Nc1cccc(C(=O)CC=O)c1 + hydroxylamine, NO = Nc1cccc(C(=O)CC=NO)c1 + water, O | -61 | -54 |
| Nc1cccc(C(=O)CCO)c1 + hydrogen cyanide, C#N = N#CC(O)(CCO)c1cccc(N)c1 | -35 | 13 |
| Nc1cccc(C(=O)CCO)c1 = C=CC(=O)c1cccc(N)c1 + water, O | 49 | -1 |